Conformers of Cc1cnnc(OC(C)(F)F)c1, computed (gas phase, atoms numbered as in the SMILES, hydrogens last, machine-learned potential, ±0.4 kJ/mol)

| conformer | shape | relative energy (kJ/mol) |
| --- | --- | --- |
| 1 | N5-C6-O7-C8 -9°; C6-O7-C8-C9 68° | 0.00 |
| 2 | N5-C6-O7-C8 6°; C6-O7-C8-C9 -66° | 0.01 |
| 3 | N5-C6-O7-C8 0°; C6-O7-C8-C9 -180° | 6.31 |
| 4 | N5-C6-O7-C8 -112°; C6-O7-C8-C9 169° | 6.51 |